**Conformers of CN[C@H](S)c1c(C(C)=O)cnnc1Br, computed (gas phase, atoms numbered as in the SMILES, hydrogens last, ±0.004 eV)**

conformer	shape	energy above the lowest (eV)
1	C1-N2-C3-S4 -155°; N2-C3-S4-H20 -66°; N2-C3-C5-C6 36°; C5-C6-C7-C8 -115°	0.000
2	C1-N2-C3-S4 -79°; N2-C3-S4-H20 -67°; N2-C3-C5-C6 33°; C5-C6-C7-C8 -129°; hydrogen bond N2-H···O9 2.18 Å	0.003
3	C1-N2-C3-S4 -62°; N2-C3-S4-H20 -39°; N2-C3-C5-C6 82°; C5-C6-C7-C8 130°; hydrogen bond N2-H···O9 2.17 Å	0.057
4	C1-N2-C3-S4 -163°; N2-C3-S4-H20 164°; N2-C3-C5-C6 23°; C5-C6-C7-C8 77°	0.060
5	C1-N2-C3-S4 -78°; N2-C3-S4-H20 122°; N2-C3-C5-C6 37°; C5-C6-C7-C8 -142°; hydrogen bond N2-H···O9 2.08 Å	0.102